**Bond lengths and angles of C=C[C@H](O)c1ccncc1 (calculated, isolated molecules, atoms numbered as in the SMILES, hydrogens last)**

| bond | length (Å) |
| --- | --- |
| C1=C2 | 1.332 |
| C2-C3 | 1.500 |
| C3-O4 | 1.420 |
| C3-C5 | 1.509 |
| C5:C6 | 1.392 |
| C6:C7 | 1.387 |
| C7:N8 | 1.337 |
| N8:C9 | 1.333 |
| C9:C10 | 1.392 |
| C10:C5 | 1.388 |

| angle | value (degrees) |
| --- | --- |
| C1-C2-C3 | 123.3 |
| C2-C3-O4 | 110.8 |
| C2-C3-C5 | 110.9 |
| O4-C3-C5 | 108.1 |
| C3-C5-C6 | 119.8 |
| C3-C5-C10 | 122.4 |
| C6-C5-C10 | 117.8 |
| C5-C6-C7 | 119.1 |
| C6-C7-N8 | 123.8 |
| C7-N8-C9 | 116.5 |
| N8-C9-C10 | 124.2 |
| C9-C10-C5 | 118.6 |